Calculated heats of reaction (isolated molecules, 298.15 K, machine-learned potential, ±0.04 eV)

reaction,type,heat of reaction (eV)
OB(O)c1cnnnc1C(F)(F)NCN1CCCC1 + O[N+](=O)[O-] (nitric acid) ⇌ O=[N+]([O-])c1nnnc(C(F)(F)NCN2CCCC2)c1B(O)O + O (water),nitration of the aromatic ring with nitric acid,-0.853
OB(O)c1cnnnc1C(F)(F)NCN1CCCC1 + ClCl (chlorine) ⇌ OB(O)c1cnnnc1C(F)(F)NC(Cl)N1CCCC1 + Cl (hydrogen chloride),chlorination of a saturated carbon,-1.341
OB(O)c1cnno1 + O[N+](=O)[O-] (nitric acid) ⇌ O=[N+]([O-])c1nnoc1B(O)O + O (water),nitration of the aromatic ring with nitric acid,-1.151
OB(O)c1cnno1 + ClCl (chlorine) ⇌ OB(O)c1onnc1Cl + Cl (hydrogen chloride),chlorination of the aromatic ring,-1.044